Calculated bonds broken and formed (gas phase, 298.15 K, bond dissociation enthalpies in kJ/mol, from a machine-learned potential, ±2 kJ/mol):

COC(=O)CC(O)C#N + chloromethane (CCl) → COC(=O)CC(C)(O)C#N + hydrogen chloride (Cl); broken C-H in COC(=O)CC(O)C#N 360, C-Cl in chloromethane (CCl) 350; formed C-C in COC(=O)CC(C)(O)C#N 332, H-Cl in hydrogen chloride (Cl) 431; ΔH 710 - 763 = -53 kJ/mol

C=CCC1CCC1C(=O)O + hydrogen peroxide (OO) → O=C(O)O + C=CCC1CCC1O; broken C-C in C=CCC1CCC1C(=O)O 394, O-O in hydrogen peroxide (OO) 210; formed C-O in O=C(O)O 465, C-O in C=CCC1CCC1O 413; ΔH 604 - 878 = -274 kJ/mol

Cc1ccc(C2=CCCC2C(F)(F)F)cc1 + ammonia (N) → NC(F)(F)F + Cc1ccc(C2=CCCC2)cc1; broken C-C in Cc1ccc(C2=CCCC2C(F)(F)F)cc1 359, N-H in ammonia (N) 449; formed C-N in NC(F)(F)F 436, C-H in Cc1ccc(C2=CCCC2)cc1 358; ΔH 808 - 794 = 14 kJ/mol